# Conformers, computed (isolated molecules, atoms numbered as in the SMILES, hydrogens last, ±0.1 kcal/mol)

## NC/C=C/C=C\c1ccc([N+](=O)[O-])cc1

conformer	shape	ΔE (kcal/mol)
1	H16-N1-C2-C3 -173°; N1-C2-C3-C4 4°; C3-C4-C5-C6 -175°; C5-C6-C7-C8 -145°; C9-C10-N11-O12 180°	0.00
2	H16-N1-C2-C3 174°; N1-C2-C3-C4 123°; C3-C4-C5-C6 -177°; C5-C6-C7-C8 40°; C9-C10-N11-O12 -1°	0.19
3	H16-N1-C2-C3 -70°; N1-C2-C3-C4 -9°; C3-C4-C5-C6 -177°; C5-C6-C7-C8 -143°; C9-C10-N11-O12 -178°	0.36
4	H16-N1-C2-C3 53°; N1-C2-C3-C4 -116°; C3-C4-C5-C6 176°; C5-C6-C7-C8 -40°; C9-C10-N11-O12 -178°	0.38
5	H16-N1-C2-C3 178°; N1-C2-C3-C4 123°; C3-C4-C5-C6 176°; C5-C6-C7-C8 -40°; C9-C10-N11-O12 -178°	1.70

## NC/C=C/C=C\c1ccncc1

conformer	shape	ΔE (kcal/mol)
1	H13-N1-C2-C3 69°; N1-C2-C3-C4 3°; C3-C4-C5-C6 -176°; C5-C6-C7-C8 -144°	0.00
2	H13-N1-C2-C3 174°; N1-C2-C3-C4 125°; C3-C4-C5-C6 -176°; C5-C6-C7-C8 40°	0.03
3	H13-N1-C2-C3 -60°; N1-C2-C3-C4 2°; C3-C4-C5-C6 177°; C5-C6-C7-C8 141°	0.07
4	H13-N1-C2-C3 -64°; N1-C2-C3-C4 -119°; C3-C4-C5-C6 -178°; C5-C6-C7-C8 40°	0.26
5	H13-N1-C2-C3 -178°; N1-C2-C3-C4 -124°; C3-C4-C5-C6 -177°; C5-C6-C7-C8 -141°	1.60

## NC/C=C\C=C/c1ccncc1

conformer	shape	ΔE (kcal/mol)
1	H13-N1-C2-C3 176°; N1-C2-C3-C4 128°; C3-C4-C5-C6 171°; C5-C6-C7-C8 -39°	0.00
2	H13-N1-C2-C3 63°; N1-C2-C3-C4 117°; C3-C4-C5-C6 171°; C5-C6-C7-C8 -38°	0.04
3	H13-N1-C2-C3 -66°; N1-C2-C3-C4 129°; C3-C4-C5-C6 -174°; C5-C6-C7-C8 -141°	0.25
4	H13-N1-C2-C3 -62°; N1-C2-C3-C4 -123°; C3-C4-C5-C6 174°; C5-C6-C7-C8 -40°	0.26
5	H13-N1-C2-C3 173°; N1-C2-C3-C4 125°; C3-C4-C5-C6 -57°; C5-C6-C7-C8 -45°	1.73

## NC/C=C\C=C\c1ccncc1

conformer	shape	ΔE (kcal/mol)
1	H13-N1-C2-C3 -175°; N1-C2-C3-C4 -122°; C3-C4-C5-C6 -179°; C5-C6-C7-C8 172°	0.00
2	H13-N1-C2-C3 55°; N1-C2-C3-C4 -120°; C3-C4-C5-C6 -178°; C5-C6-C7-C8 6°	0.02
3	H13-N1-C2-C3 170°; N1-C2-C3-C4 62°; C3-C4-C5-C6 178°; C5-C6-C7-C8 -9°	0.73
4	H13-N1-C2-C3 175°; N1-C2-C3-C4 145°; C3-C4-C5-C6 35°; C5-C6-C7-C8 10°	2.74